Computed reaction energies (gas phase, 298.15 K, ±0.7 kcal/mol)

| reaction | type | ΔH (kcal/mol) |
| --- | --- | --- |
| N#CC1CCN(S)C(=O)C1 + chlorine, ClCl = N#CC1CC(=O)N(S)CC1Cl + hydrogen chloride, Cl | chlorination of a saturated carbon | -27.2 |
| N#CC1CCN(S)C(=O)C1 + methane, C = hydrogen cyanide, C#N + CC1CCN(S)C(=O)C1 | exchange of groups with methane | 6.5 |
| N#CC1CCN(S)C(=O)C1 + water, O = NC(=O)C1CCN(S)C(=O)C1 | addition of water to the C≡N bond | -18.9 |
| N#CC1CCN(S)C(=O)C1 + chlorine, ClCl = N#CC1CC(=O)N(S)C(Cl)C1 + hydrogen chloride, Cl | chlorination of a saturated carbon | -32.6 |
| CP(C)COC=COc1ccccc1 + water, O = CP(C)COCC(O)Oc1ccccc1 | addition of water to the C=C bond | -14.8 |
| CP(C)COC=COc1ccccc1 + hydrogen bromide, Br = CP(C)COCC(Br)Oc1ccccc1 | addition of hydrogen bromide to the C=C bond | -16.3 |
| CP(C)COC=COc1ccccc1 + hydrogen, [H][H] = CP(C)COCCOc1ccccc1 | hydrogenation of the C=C bond | -27.4 |
| CP(C)COC=COc1ccccc1 + hydrogen chloride, Cl = CP(C)COC(Cl)COc1ccccc1 | addition of hydrogen chloride to the C=C bond | -17.8 |
| CP(C)COC=COc1ccccc1 + water, O = CP(C)COC(O)COc1ccccc1 | addition of water to the C=C bond | -15.9 |
| CP(C)COC=COc1ccccc1 + chlorine, ClCl = CP(C)C(Cl)OC=COc1ccccc1 + hydrogen chloride, Cl | chlorination of a saturated carbon | -30.6 |
| CP(C)COC=COc1ccccc1 + chlorine, ClCl = CP(C)COC=COc1ccc(Cl)cc1 + hydrogen chloride, Cl | chlorination of the aromatic ring | -28.7 |
| CP(C)COC=COc1ccccc1 + chlorine, ClCl = CP(CCl)COC=COc1ccccc1 + hydrogen chloride, Cl | chlorination of a saturated carbon | -25.8 |
| CCc1ccc(C#N)s1 + chlorine, ClCl = CC(Cl)c1ccc(C#N)s1 + hydrogen chloride, Cl | chlorination of a saturated carbon | -28.6 |
| CCc1ccc(C#N)s1 + water, O = CCc1ccc(C(N)=O)s1 | addition of water to the C≡N bond | -18.7 |
| CCc1ccc(C#N)s1 + chlorine, ClCl = N#Cc1ccc(CCCl)s1 + hydrogen chloride, Cl | chlorination of a saturated carbon | -27.6 |
| CCc1ccc(C#N)s1 + methane, C = hydrogen cyanide, C#N + CCc1ccc(C)s1 | exchange of groups with methane | 8.1 |
| CCc1ccc(C#N)s1 + chlorine, ClCl = CCc1sc(C#N)cc1Cl + hydrogen chloride, Cl | chlorination of the aromatic ring | -27.6 |
| CCc1ccc(C#N)s1 + nitric acid, O[N+](=O)[O-] = CCc1sc(C#N)cc1[N+](=O)[O-] + water, O | nitration of the aromatic ring with nitric acid | -26.9 |
| CCc1ccc(C#N)s1 + nitric acid, O[N+](=O)[O-] = CCc1cc([N+](=O)[O-])c(C#N)s1 + water, O | nitration of the aromatic ring with nitric acid | -23.9 |
| CCc1ccc(C#N)s1 + chlorine, ClCl = CCc1cc(Cl)c(C#N)s1 + hydrogen chloride, Cl | chlorination of the aromatic ring | -26.6 |
| CC(C)(C)CS(C)(=O)=O + chlorine, ClCl = CC(C)(C)CS(=O)(=O)CCl + hydrogen chloride, Cl | chlorination of a saturated carbon | -23.3 |
| CC(C)(C)CS(C)(=O)=O + methane, C = isobutane, CC(C)C + CCS(C)(=O)=O | exchange of groups with methane | 2.9 |
| CC(C)(C)CS(C)(=O)=O + chlorine, ClCl = CC(C)(CCl)CS(C)(=O)=O + hydrogen chloride, Cl | chlorination of a saturated carbon | -29.7 |